Bond lengths and angles of CC(C)[C@@H]1NC[C@@](S)(C=O)c2cnnnc21, computed (isolated molecules, atoms numbered as in the SMILES, hydrogens last):

bond: length (Å)
C1-C2: 1.524
C2-C3: 1.524
C2-C4: 1.535
C4-N5: 1.461
N5-C6: 1.448
C6-C7: 1.536
C7-S8: 1.831
C7-C9: 1.521
C9=O10: 1.203
C7-C11: 1.500
C11:C12: 1.388
C12:N13: 1.331
N13:N14: 1.327
N14:N15: 1.314
N15:C16: 1.341
C16-C4: 1.510
C16:C11: 1.385

angle: value (degrees)
C1-C2-C3: 110.9
C1-C2-C4: 112.4
C3-C2-C4: 110.5
C2-C4-N5: 111.0
C2-C4-C16: 111.9
N5-C4-C16: 108.9
C4-N5-C6: 112.3
N5-C6-C7: 108.1
C6-C7-S8: 110.1
C6-C7-C9: 107.1
C6-C7-C11: 108.6
S8-C7-C9: 105.6
S8-C7-C11: 111.2
C9-C7-C11: 114.2